**Enthalpies of isomers (computed, gas phase, 298.15 K, from a machine-learned potential, ±0.2 kcal/mol)**

C6H8ClF:

isomer: relative enthalpy (kcal/mol)
- FC/C=C\C=C/CCl: 3.5
- FC/C=C\C=C\CCl: 1.9
- FC/C=C/C=C\CCl: 1.4
- FC/C=C/C=C/CCl: 0.0

C10H13N3O5S:

- COC(=O)OC(=O)[C@@H]1CCC[C@H](Oc2cnsn2)N1: 0.6
- COC(=O)OC(=O)[C@@H]1CCC[C@@H](Oc2cnsn2)N1: 0.0